Electron affinities of radicals, calculated (isolated molecules, 298.15 K, ±2 kJ/mol)

{"radical": "C=CC1[CH]C(=O)N(C(C)C)C1", "anion": "C=CC1[CH-]C(=O)N(C(C)C)C1", "electron_affinity_kj_per_mol": 160}